Isomers (computed, isolated molecules, 298.15 K)

C9H13N5O2 (±3 kJ/mol):

{"isomer": "C=Cc1nnc(NC)c(C(C)(C)[N+](=O)[O-])n1", "enthalpy_above_the_lowest_of_these_kj_per_mol": 312.4}
{"isomer": "CNC[C@H](C)C#Cc1nnn(C(=O)OC)n1", "enthalpy_above_the_lowest_of_these_kj_per_mol": 254.2}
{"isomer": "Cc1cnoc1N(O)CCCc1nc[nH]n1", "enthalpy_above_the_lowest_of_these_kj_per_mol": 235.6}
{"isomer": "O=C(N[C@H]1CCCCNO1)c1cncnn1", "enthalpy_above_the_lowest_of_these_kj_per_mol": 160.6}
{"isomer": "O/N=C\\c1c[nH]c(/N=C/[C@H]2CNCOC2)n1", "enthalpy_above_the_lowest_of_these_kj_per_mol": 149.8}
{"isomer": "C=CN1CC[C@H]1C(=O)Oc1n[nH]c(CN)n1", "enthalpy_above_the_lowest_of_these_kj_per_mol": 100.1}
{"isomer": "O[C@]12N[C@H](/C=C/c3nn[nH]n3)C[C@H]1CCO2", "enthalpy_above_the_lowest_of_these_kj_per_mol": 86.9}
{"isomer": "CC(=O)NCN(C)[C@H](C)c1noc(C#N)n1", "enthalpy_above_the_lowest_of_these_kj_per_mol": 83.4}
{"isomer": "Cc1nnn(/C=C/[C@H]2CO[C@H](C(N)=O)C2)n1", "enthalpy_above_the_lowest_of_these_kj_per_mol": 57.5}
{"isomer": "O=C(Nc1cnnnc1)NC1(O)CCCC1", "enthalpy_above_the_lowest_of_these_kj_per_mol": 36.1}
{"isomer": "CN[C@]1(NN)CCc2ncc(C(=O)O)nc21", "enthalpy_above_the_lowest_of_these_kj_per_mol": 0.0}

C10H10N4O2 (±3 kJ/mol):

{"isomer": "NC(=O)c1cc(CNc2ccnnc2)co1", "enthalpy_above_the_lowest_of_these_kj_per_mol": 103.5}
{"isomer": "CC(=O)Nc1ccccc1Oc1c[nH]nn1", "enthalpy_above_the_lowest_of_these_kj_per_mol": 73.3}
{"isomer": "[N-]=[N+]=NC(=O)CC(=O)NCc1ccccc1", "enthalpy_above_the_lowest_of_these_kj_per_mol": 72.8}
{"isomer": "COC(=O)c1[nH]nnc1Nc1ccccc1", "enthalpy_above_the_lowest_of_these_kj_per_mol": 47.5}
{"isomer": "CNCOC(=O)c1ccnc2ncncc12", "enthalpy_above_the_lowest_of_these_kj_per_mol": 0.0}

C7H11NO3 (±2 kJ/mol):

{"isomer": "COCC[C@](O)(C#N)C(C)=O", "enthalpy_above_the_lowest_of_these_kj_per_mol": 24.0}
{"isomer": "CO[C@](N)(O)Cc1ccco1", "enthalpy_above_the_lowest_of_these_kj_per_mol": 0.0}

C11H17ClNOP (±1 kJ/mol):

{"isomer": "C#CC[P@](CO)[C@]1(Cl)C[C@@H]2NCCC[C@H]21", "enthalpy_above_the_lowest_of_these_kj_per_mol": 24.7}
{"isomer": "C#CC[P@](CO)[C@]1(Cl)C[C@H]2NCCC[C@@H]21", "enthalpy_above_the_lowest_of_these_kj_per_mol": 22.5}
{"isomer": "C#CC[P@](CO)[C@]1(Cl)C[C@H]2NCCC[C@H]21", "enthalpy_above_the_lowest_of_these_kj_per_mol": 1.1}
{"isomer": "C#CC[P@](CO)[C@]1(Cl)C[C@@H]2NCCC[C@@H]21", "enthalpy_above_the_lowest_of_these_kj_per_mol": 0.0}

C7H15BN6O3S (±1.2 kJ/mol):

{"isomer": "CN1C[C@](CCc2nnns2)(B(O)O)N[C@@H]1NO", "enthalpy_above_the_lowest_of_these_kj_per_mol": 4.0}
{"isomer": "CN1C[C@](CCc2nnns2)(B(O)O)N[C@H]1NO", "enthalpy_above_the_lowest_of_these_kj_per_mol": 0.0}

C17H28N2O (±1.3 kJ/mol):

{"isomer": "C(=N/[C@H]1C[C@]23CCCO[C@@H]2CC[C@H]3CN1)/C1CCCC1", "enthalpy_above_the_lowest_of_these_kj_per_mol": 102.1}
{"isomer": "C(=N/[C@H]1C[C@]23CCCO[C@H]2CC[C@H]3CN1)/C1CCCC1", "enthalpy_above_the_lowest_of_these_kj_per_mol": 19.2}
{"isomer": "C(=N/[C@H]1C[C@@]23CCCO[C@H]2CC[C@H]3CN1)/C1CCCC1", "enthalpy_above_the_lowest_of_these_kj_per_mol": 0.6}
{"isomer": "C(=N/[C@H]1C[C@]23CCCO[C@@H]2CC[C@@H]3CN1)/C1CCCC1", "enthalpy_above_the_lowest_of_these_kj_per_mol": 0.0}

C4H6N4O2S (±2 kJ/mol):

{"isomer": "CON(/C=C\\O)c1nnsn1", "enthalpy_above_the_lowest_of_these_kj_per_mol": 320.2}
{"isomer": "CC(=O)NCSc1nnno1", "enthalpy_above_the_lowest_of_these_kj_per_mol": 138.3}
{"isomer": "Cc1nncc(S(N)(=O)=O)n1", "enthalpy_above_the_lowest_of_these_kj_per_mol": 118.9}
{"isomer": "NS(=O)(=O)Cc1nccnn1", "enthalpy_above_the_lowest_of_these_kj_per_mol": 104.2}
{"isomer": "Nc1cncnc1S(N)(=O)=O", "enthalpy_above_the_lowest_of_these_kj_per_mol": 0.0}

C12H11NO (±3 kJ/mol):

{"isomer": "C#CCc1cccc(/C=C/C(N)=O)c1", "enthalpy_above_the_lowest_of_these_kj_per_mol": 134.9}
{"isomer": "Nc1cccc(Oc2ccccc2)c1", "enthalpy_above_the_lowest_of_these_kj_per_mol": 4.6}
{"isomer": "CC(C)c1cc2ccc(C#N)cc2o1", "enthalpy_above_the_lowest_of_these_kj_per_mol": 0.0}